Acidities (computed, isolated molecules, 298.15 K, ±2 kJ/mol)

**CS(=O)(=O)c1cccc(O)c1CN**

ion formed: atom; deprotonation enthalpy (kJ/mol)
- CS(=O)(=O)c1cccc([O-])c1CN: O; 1408
- [CH2-]S(=O)(=O)c1cccc(O)c1CN: C; 1507

**CSc1c(CN)cccc1C(=O)O**

- CSc1c(CN)cccc1C(=O)[O-]: O; 1400
- CSc1c(C[NH-])cccc1C(=O)O: N; 1593

**CSc1c(O)cccc1OC(C)=O**

- CSc1c([O-])cccc1OC(C)=O: O; 1427
- [CH2-]C(=O)Oc1cccc(O)c1SC: C; 1508

**CSc1cccc(C(C)=O)c1SC**

- [CH2-]C(=O)c1cccc(SC)c1SC: C; 1499

**CSc1cccc(Cc2ccccc2)c1C(C)=O**

- [CH2-]C(=O)c1c(Cc2ccccc2)cccc1SC: C; 1485

**CSc1cccc(OC(C)=O)c1-c1ccccc1**

- [CH2-]C(=O)Oc1cccc(SC)c1-c1ccccc1: C; 1504